Conformers (computed, gas phase, atoms numbered as in the SMILES, hydrogens last, ±0.004 eV)

**C[S@](=O)/C=C/[C@H](O)c1ccc(N)cc1**

{"conformer": "1", "shape": "C1-S2-C4-C5 119°; C4-C5-C6-O7 6°; C5-C6-O7-H21 -165°; C5-C6-C8-C9 59°; C10-C11-N12-H24 -26°", "delta_e_ev": 0.000}
{"conformer": "2", "shape": "C1-S2-C4-C5 118°; C4-C5-C6-O7 6°; C5-C6-O7-H21 -166°; C5-C6-C8-C9 64°; C10-C11-N12-H24 -157°", "delta_e_ev": 0.001}
{"conformer": "3", "shape": "C1-S2-C4-C5 -120°; C4-C5-C6-O7 3°; C5-C6-O7-H21 -171°; C5-C6-C8-C9 -114°; C10-C11-N12-H24 157°", "delta_e_ev": 0.086}
{"conformer": "4", "shape": "C1-S2-C4-C5 114°; C4-C5-C6-O7 -125°; C5-C6-O7-H21 49°; C5-C6-C8-C9 -96°; C10-C11-N12-H24 -157°", "delta_e_ev": 0.087}
{"conformer": "5", "shape": "C1-S2-C4-C5 114°; C4-C5-C6-O7 -126°; C5-C6-O7-H21 50°; C5-C6-C8-C9 93°; C10-C11-N12-H24 -26°", "delta_e_ev": 0.087}

**C[S@](=O)/C=C/[C@@H](O)c1ccc(N)cc1**

{"conformer": "1", "shape": "C1-S2-C4-C5 118°; C4-C5-C6-O7 -2°; C5-C6-O7-H21 168°; C5-C6-C8-C9 117°; C10-C11-N12-H24 -157°", "delta_e_ev": 0.000}
{"conformer": "2", "shape": "C1-S2-C4-C5 118°; C4-C5-C6-O7 -3°; C5-C6-O7-H21 166°; C5-C6-C8-C9 128°; C10-C11-N12-H24 -26°", "delta_e_ev": 0.001}
{"conformer": "3", "shape": "C1-S2-C4-C5 -125°; C4-C5-C6-O7 -7°; C5-C6-O7-H21 162°; C5-C6-C8-C9 -55°; C10-C11-N12-H24 -157°", "delta_e_ev": 0.071}
{"conformer": "4", "shape": "C1-S2-C4-C5 115°; C4-C5-C6-O7 -10°; C5-C6-O7-H21 -62°; C5-C6-C8-C9 99°; C10-C11-N12-H24 26°", "delta_e_ev": 0.075}

**C[S@](=O)/C=C\[C@H](O)c1ccc(N)cc1**

{"conformer": "1", "shape": "C1-S2-C4-C5 92°; C4-C5-C6-O7 -29°; C5-C6-O7-H21 68°; C5-C6-C8-C9 101°; C10-C11-N12-H24 27°; hydrogen bond O7-H···O3 1.73 Å", "delta_e_ev": 0.000}
{"conformer": "2", "shape": "C1-S2-C4-C5 95°; C4-C5-C6-O7 -36°; C5-C6-O7-H21 73°; C5-C6-C8-C9 111°; C10-C11-N12-H24 -156°; hydrogen bond O7-H···O3 1.75 Å", "delta_e_ev": 0.003}
{"conformer": "3", "shape": "C1-S2-C4-C5 97°; C4-C5-C6-O7 -39°; C5-C6-O7-H21 75°; C5-C6-C8-C9 -63°; C10-C11-N12-H24 27°; hydrogen bond O7-H···O3 1.75 Å", "delta_e_ev": 0.004}
{"conformer": "4", "shape": "C1-S2-C4-C5 158°; C4-C5-C6-O7 17°; C5-C6-O7-H21 -71°; C5-C6-C8-C9 -121°; C10-C11-N12-H24 -156°; hydrogen bond O7-H···O3 1.90 Å", "delta_e_ev": 0.013}
{"conformer": "5", "shape": "C1-S2-C4-C5 150°; C4-C5-C6-O7 -85°; C5-C6-O7-H21 70°; C5-C6-C8-C9 96°; C10-C11-N12-H24 155°; hydrogen bond O7-H···O3 1.96 Å", "delta_e_ev": 0.029}

**C[S@](=O)/C=C\[C@@H](O)c1ccc(N)cc1**

{"conformer": "1", "shape": "C1-S2-C4-C5 84°; C4-C5-C6-O7 -21°; C5-C6-O7-H21 64°; C5-C6-C8-C9 -58°; C10-C11-N12-H24 -156°; hydrogen bond O7-H···O3 1.78 Å", "delta_e_ev": 0.000}
{"conformer": "2", "shape": "C1-S2-C4-C5 151°; C4-C5-C6-O7 18°; C5-C6-O7-H21 -66°; C5-C6-C8-C9 78°; C10-C11-N12-H24 -157°; hydrogen bond O7-H···O3 1.80 Å", "delta_e_ev": 0.093}
{"conformer": "3", "shape": "C1-S2-C4-C5 90°; C4-C5-C6-O7 81°; C5-C6-O7-H21 -73°; C5-C6-C8-C9 79°; C10-C11-N12-H24 -28°; hydrogen bond O7-H···O3 1.94 Å", "delta_e_ev": 0.097}
{"conformer": "4", "shape": "C1-S2-C4-C5 159°; C4-C5-C6-O7 -75°; C5-C6-O7-H21 62°; C5-C6-C8-C9 -132°; C10-C11-N12-H24 -25°; hydrogen bond O7-H···O3 1.85 Å", "delta_e_ev": 0.101}

**CC(C)(C)[C@H](N)C(=O)NCC(N)=O**

{"conformer": "1", "shape": "C1-C2-C5-N6 -53°; C2-C5-N6-H24 53°; C2-C5-C7-O8 -78°; C5-C7-N9-C10 -179°; C7-N9-C10-C11 81°; hydrogen bond N12-H···O8 2.02 Å", "delta_e_ev": 0.000}
{"conformer": "2", "shape": "C1-C2-C5-N6 64°; C2-C5-N6-H24 50°; C2-C5-C7-O8 -79°; C5-C7-N9-C10 -176°; C7-N9-C10-C11 -82°; hydrogen bond N12-H···O8 2.00 Å", "delta_e_ev": 0.008}
{"conformer": "3", "shape": "C1-C2-C5-N6 -166°; C2-C5-N6-H24 -36°; C2-C5-C7-O8 -49°; C5-C7-N9-C10 176°; C7-N9-C10-C11 83°; hydrogen bond N9-H···N6 2.06 Å; hydrogen bond N12-H···O8 2.00 Å", "delta_e_ev": 0.046}
{"conformer": "4", "shape": "C1-C2-C5-N6 -53°; C2-C5-N6-H24 57°; C2-C5-C7-O8 -78°; C5-C7-N9-C10 -177°; C7-N9-C10-C11 178°", "delta_e_ev": 0.099}
{"conformer": "5", "shape": "C1-C2-C5-N6 61°; C2-C5-N6-H24 59°; C2-C5-C7-O8 -88°; C5-C7-N9-C10 159°; C7-N9-C10-C11 -72°; hydrogen bond N9-H···N6 2.15 Å", "delta_e_ev": 0.099}

**CC(=O)c1ccc2ccc(CN)nc2c1**

{"conformer": "1", "shape": "C1-C2-C4-C5 180°; C9-C10-C11-N12 -180°; C10-C11-N12-H25 -56°", "delta_e_ev": 0.000}
{"conformer": "2", "shape": "C1-C2-C4-C5 -180°; C9-C10-C11-N12 39°; C10-C11-N12-H25 73°", "delta_e_ev": 0.009}
{"conformer": "3", "shape": "C1-C2-C4-C5 -180°; C9-C10-C11-N12 106°; C10-C11-N12-H25 56°", "delta_e_ev": 0.024}
{"conformer": "4", "shape": "C1-C2-C4-C5 0°; C9-C10-C11-N12 -180°; C10-C11-N12-H25 -57°", "delta_e_ev": 0.053}
{"conformer": "5", "shape": "C1-C2-C4-C5 1°; C9-C10-C11-N12 172°; C10-C11-N12-H25 -62°", "delta_e_ev": 0.053}